## Computed vibrations (isolated molecules, harmonic)

### Cc1ccc(CC(=O)OC(=O)C[Si](C)(C)C)cc1, C14H20O3Si

Frequencies (harmonic, cm-1): 10, 15, 23, 46, 50, 56, 79, 94, 105, 146, 150, 163, 164, 178, 181, 188, 222, 224, 264, 266, 304, 365, 378, 412, 433, 470, 504, 533, 607, 619, 652, 672, 682, 686, 693, 706, 721, 724, 744, 788, 801, 820, 834, 835, 856, 868, 874, 879, 888, 955, 961, 974, 988, 1013, 1042, 1065, 1074, 1130, 1149, 1155, 1203, 1208, 1223, 1245, 1290, 1291, 1295, 1301, 1310, 1334, 1357, 1418, 1445, 1455, 1456, 1459, 1461, 1470, 1471, 1475, 1478, 1496, 1502, 1555, 1624, 1664, 1799, 1843, 3025, 3026, 3028, 3038, 3074, 3078, 3105, 3107, 3109, 3112, 3113, 3114, 3117, 3129, 3137, 3140, 3164, 3171, 3180, 3187
Zero-point energy: 8.416 eV
Entropy at 298.15 K (vibrations below 60 cm^-1 counted as 60): 637.6 J/(mol K)
Rotational constants (GHz): 0.478, 0.300, 0.220

### N#CCC(=O)OC(=O)CCc1ccccc1, C12H11NO3

Frequencies (harmonic, cm-1): 17, 21, 41, 51, 72, 89, 93, 147, 165, 226, 250, 337, 346, 354, 401, 410, 497, 505, 538, 554, 570, 629, 674, 710, 728, 768, 781, 806, 851, 861, 921, 939, 970, 988, 989, 1006, 1018, 1019, 1050, 1076, 1104, 1125, 1171, 1180, 1190, 1199, 1236, 1252, 1307, 1323, 1326, 1338, 1365, 1411, 1447, 1457, 1489, 1499, 1534, 1634, 1655, 1824, 1856, 2305, 3050, 3062, 3089, 3091, 3113, 3148, 3167, 3168, 3186, 3196, 3208
Zero-point energy: 5.652 eV
Entropy at 298.15 K (vibrations below 60 cm^-1 counted as 60): 524.0 J/(mol K)
Rotational constants (GHz): 1.327, 0.221, 0.205

### N#CCC(=O)OC(=O)CCl, C5H4ClNO3

Frequencies (harmonic, cm-1): 38, 59, 76, 81, 144, 170, 267, 294, 348, 394, 494, 520, 542, 678, 719, 789, 841, 933, 948, 969, 990, 1129, 1173, 1213, 1252, 1325, 1344, 1448, 1457, 1848, 1866, 2305, 3089, 3092, 3151, 3153
Zero-point energy: 2.426 eV
Entropy at 298.15 K (vibrations below 60 cm^-1 counted as 60): 427.8 J/(mol K)
Rotational constants (GHz): 1.978, 0.703, 0.588